**Isomers of C9H16NP (calculated, gas phase, 298.15 K, ±0.009 eV)**

isomer                ΔH relative to the lowest isomer listed (eV)
CP(C)/C=C/C=C/C=C/CN  0.000
CP(C)/C=C/C=C\C=C\CN  0.062
CP(C)/C=C/C=C/C=C\CN  0.066
CP(C)/C=C/C=C\C=C/CN  0.140